# Bond lengths and angles of CCC(=O)[C@@H]1C[C@@]2(/C(=N\O)OC)CCC[C@H]12 (computed, gas phase, atoms numbered as in the SMILES, hydrogens last)

bond: length (Å)
- C1-C2: 1.517
- C2-C3: 1.512
- C3=O4: 1.212
- C3-C5: 1.513
- C5-C6: 1.562
- C6-C7: 1.567
- C7-C8: 1.508
- C8=N9: 1.278
- N9-O10: 1.414
- C8-O11: 1.348
- O11-C12: 1.429
- C7-C13: 1.526
- C13-C14: 1.571
- C14-C15: 1.577
- C15-C16: 1.521
- C16-C5: 1.563
- C16-C7: 1.516

angle: value (degrees)
- C1-C2-C3: 113.2
- C2-C3-O4: 122.1
- C2-C3-C5: 115.6
- O4-C3-C5: 122.2
- C3-C5-C6: 115.2
- C3-C5-C16: 118.8
- C6-C5-C16: 85.2
- C5-C6-C7: 87.5
- C6-C7-C8: 107.1
- C6-C7-C13: 134.8
- C6-C7-C16: 86.6
- C8-C7-C13: 109.3
- C8-C7-C16: 116.2
- C13-C7-C16: 100.3